Computed heats of reaction (gas phase, 298.15 K, ±0.7 kcal/mol):

reaction: type, ΔH (kcal/mol), Gibbs energy of reaction (kcal/mol)
CC(C)CC(=O)ON=CS(C)(=O)=O + C = CCC + CCC(=O)ON=CS(C)(=O)=O: exchange of groups with methane, 4.5, 2.0
CC(C)CC(=O)ON=CS(C)(=O)=O + ClCl = CC(C)CC(=O)ON=CS(=O)(=O)CCl + Cl: chlorination of a saturated carbon, -21.0, -20.1
CC(C)CC(=O)ON=Cc1ccncc1 + ClCl = CC(C)CC(=O)ON=Cc1ccncc1Cl + Cl: chlorination of the aromatic ring, -27.8, -27.1
CC(C)CC(=O)ON=Cc1ccncc1 + O[N+](=O)[O-] = CC(C)CC(=O)ON=Cc1ccncc1[N+](=O)[O-] + O: nitration of the aromatic ring with nitric acid, -24.4, -22.6
CC=NOC(=O)CCl + C = CC=NOC=O + CCCl: exchange of groups with methane, 2.3, 0.4
CC=NOC(=O)CCl + ClCl = O=C(CCl)ON=CCCl + Cl: chlorination of a saturated carbon, -24.1, -23.9
CC=NOC(=O)CO + C = C=NOC(=O)CO + CC: exchange of groups with methane, 8.5, 8.0
CC=NOC(=O)CO + [H][H] = CCNOC(=O)CO: hydrogenation of the C=N bond, -17.0, -8.8